Bond lengths and angles, computed (isolated molecules, atoms numbered as in the SMILES, hydrogens last)

**CC(=O)O[C@@H](O)[C@@H](O)CCc1ccccc1**

| bond | length (Å) |
| --- | --- |
| C1-C2 | 1.496 |
| C2=O3 | 1.210 |
| C2-O4 | 1.342 |
| O4-C5 | 1.438 |
| C5-O6 | 1.388 |
| C5-C7 | 1.516 |
| C7-O8 | 1.412 |
| C7-C9 | 1.513 |
| C9-C10 | 1.528 |
| C10-C11 | 1.504 |
| C11:C12 | 1.395 |
| C12:C13 | 1.390 |
| C13:C14 | 1.391 |
| C14:C15 | 1.390 |
| C15:C16 | 1.391 |
| C16:C11 | 1.394 |

| angle | value (degrees) |
| --- | --- |
| C1-C2-O3 | 125.4 |
| C1-C2-O4 | 111.5 |
| O3-C2-O4 | 123.1 |
| C2-O4-C5 | 114.6 |
| O4-C5-O6 | 111.2 |
| O4-C5-C7 | 108.1 |
| O6-C5-C7 | 107.5 |
| C5-C7-O8 | 110.6 |
| C5-C7-C9 | 112.7 |
| O8-C7-C9 | 108.5 |
| C7-C9-C10 | 112.1 |
| C9-C10-C11 | 111.5 |
| C10-C11-C12 | 120.6 |
| C10-C11-C16 | 120.9 |

**CC(=O)O[C@@H](O)[C@H](O)CCc1ccccc1**

| bond | length (Å) |
| --- | --- |
| C1-C2 | 1.498 |
| C2=O3 | 1.212 |
| C2-O4 | 1.333 |
| O4-C5 | 1.458 |
| C5-O6 | 1.373 |
| C5-C7 | 1.539 |
| C7-O8 | 1.416 |
| C7-C9 | 1.518 |
| C9-C10 | 1.531 |
| C10-C11 | 1.505 |
| C11:C12 | 1.396 |
| C12:C13 | 1.390 |
| C13:C14 | 1.391 |
| C14:C15 | 1.390 |
| C15:C16 | 1.391 |
| C16:C11 | 1.395 |

| angle | value (degrees) |
| --- | --- |
| C1-C2-O3 | 123.8 |
| C1-C2-O4 | 111.2 |
| O3-C2-O4 | 125.0 |
| C2-O4-C5 | 120.2 |
| O4-C5-O6 | 110.9 |
| O4-C5-C7 | 113.5 |
| O6-C5-C7 | 111.7 |
| C5-C7-O8 | 110.4 |
| C5-C7-C9 | 109.8 |
| O8-C7-C9 | 107.7 |
| C7-C9-C10 | 112.8 |
| C9-C10-C11 | 112.4 |
| C10-C11-C12 | 120.6 |
| C10-C11-C16 | 120.8 |

**ClC[C@H]1CC[C@@H](C2CCC2)CC1**

| bond | length (Å) |
| --- | --- |
| Cl1-C2 | 1.791 |
| C2-C3 | 1.515 |
| C3-C4 | 1.525 |
| C4-C5 | 1.526 |
| C5-C6 | 1.531 |
| C6-C7 | 1.517 |
| C7-C8 | 1.547 |
| C8-C9 | 1.544 |
| C9-C10 | 1.544 |
| C6-C11 | 1.530 |
| C11-C12 | 1.527 |
| C12-C3 | 1.529 |
| C10-C7 | 1.547 |

| angle | value (degrees) |
| --- | --- |
| Cl1-C2-C3 | 112.4 |
| C2-C3-C4 | 112.4 |
| C2-C3-C12 | 109.1 |
| C4-C3-C12 | 110.3 |
| C3-C4-C5 | 111.2 |
| C4-C5-C6 | 112.5 |
| C5-C6-C7 | 112.0 |
| C5-C6-C11 | 110.0 |
| C7-C6-C11 | 112.0 |
| C6-C7-C8 | 118.5 |
| C6-C7-C10 | 118.6 |
| C8-C7-C10 | 88.1 |
| C7-C8-C9 | 88.3 |
| C8-C9-C10 | 88.2 |